**Calculated reaction enthalpies from bond strengths (gas phase, 298.15 K, bond dissociation enthalpies in kcal/mol, ±0.5 kcal/mol)**

CC(C)CNC(=O)C(N)Cl + water, O → NC(Cl)C(=O)O + CC(C)CN; broken C-N in CC(C)CNC(=O)C(N)Cl 100.7, O-H in water, O 118.6; formed C-O in NC(Cl)C(=O)O 110.0, N-H in CC(C)CN 99.1; ΔH 219.3 - 209.1 = 10.2 kcal/mol